# Calculated isomers of C10H12N2O4 (gas phase, 298.15 K, ±1.1 kJ/mol)

isomer: relative enthalpy (kJ/mol)
N[C@](O)(Cc1ccc([N+](=O)[O-])cc1)[C@H]1CO1: 0
N[C@](O)(Cc1ccc([N+](=O)[O-])cc1)[C@@H]1CO1: 2